**Conformers (calculated, gas phase, atoms numbered as in the SMILES, hydrogens last, ±0.1 kcal/mol)**

C=CCO[C@@H](C)C=C:

conformer	shape	energy above the lowest (kcal/mol)
1	C1-C2-C3-O4 -1°; C2-C3-O4-C5 178°; C3-O4-C5-C6 168°; O4-C5-C7-C8 122°	0.00
2	C1-C2-C3-O4 -7°; C2-C3-O4-C5 -83°; C3-O4-C5-C6 164°; O4-C5-C7-C8 121°	0.12
3	C1-C2-C3-O4 -127°; C2-C3-O4-C5 -174°; C3-O4-C5-C6 169°; O4-C5-C7-C8 121°	0.28
4	C1-C2-C3-O4 125°; C2-C3-O4-C5 176°; C3-O4-C5-C6 167°; O4-C5-C7-C8 121°	0.36
5	C1-C2-C3-O4 -2°; C2-C3-O4-C5 172°; C3-O4-C5-C6 158°; O4-C5-C7-C8 -11°	0.41

O=CCC=C=CC(F)F:

conformer	shape	energy above the lowest (kcal/mol)
1	O1-C2-C3-C4 2°; C2-C3-C4-C5 129°; C5-C6-C7-F8 -124°	0.00
2	O1-C2-C3-C4 -5°; C2-C3-C4-C5 -134°; C5-C6-C7-F8 -123°	0.12
3	O1-C2-C3-C4 118°; C2-C3-C4-C5 109°; C5-C6-C7-F8 121°	0.67

CC(=O)N/C(O)=C/C(=O)C[SiH3]:

conformer	shape	energy above the lowest (kcal/mol)
1	C1-C2-N4-C5 -180°; C2-N4-C5-O6 180°; N4-C5-O6-H16 180°; C5-C7-C8-O9 0°; C7-C8-C10-Si11 87°; hydrogen bond O6-H···O9 1.54 Å	0.00
2	C1-C2-N4-C5 177°; C2-N4-C5-O6 180°; N4-C5-O6-H16 180°; C5-C7-C8-O9 0°; C7-C8-C10-Si11 84°; hydrogen bond O6-H···O9 1.54 Å	0.04
3	C1-C2-N4-C5 177°; C2-N4-C5-O6 -180°; N4-C5-O6-H16 -180°; C5-C7-C8-O9 0°; C7-C8-C10-Si11 -87°; hydrogen bond O6-H···O9 1.54 Å	0.04
4	C1-C2-N4-C5 178°; C2-N4-C5-O6 180°; N4-C5-O6-H16 -180°; C5-C7-C8-O9 0°; C7-C8-C10-Si11 -179°; hydrogen bond O6-H···O9 1.56 Å	1.35

C[C@@H]1CCN(Cc2ccccc2)C1:

conformer	shape	energy above the lowest (kcal/mol)
1	C4-N5-C6-C7 -177°; N5-C6-C7-C8 -122°	0.00
2	C4-N5-C6-C7 177°; N5-C6-C7-C8 127°	0.04
3	C4-N5-C6-C7 -66°; N5-C6-C7-C8 -54°	0.04
4	C4-N5-C6-C7 67°; N5-C6-C7-C8 52°	0.06